Electron affinities of radicals, computed (gas phase, 298.15 K, ±0.6 kcal/mol)

| radical | anion | electron affinity (kcal/mol) |
| --- | --- | --- |
| O=C[C](O)C(O)Oc1ccccc1 | O=C[C-](O)C(O)Oc1ccccc1 | 51.1 |
| [O]C(Oc1ccccc1)C(O)C=O | O=CC(O)C([O-])Oc1ccccc1 | 80.5 |
| [CH2]S(=O)c1cccc(P(C)(C)=O)c1 | [CH2-]S(=O)c1cccc(P(C)(C)=O)c1 | 52.9 |
| CC(C)[C]1CC(S(C)(=O)=O)OC1=O | CC(C)[C-]1CC(S(C)(=O)=O)OC1=O | 52.0 |
| CC(C)C1C[C](S(C)(=O)=O)OC1=O | CC(C)C1C[C-](S(C)(=O)=O)OC1=O | 50.2 |
| [CH2]S(=O)(=O)C1CC(C(C)C)C(=O)O1 | [CH2-]S(=O)(=O)C1CC(C(C)C)C(=O)O1 | 62.3 |
| [NH]C(=O)c1nocc1F | [NH-]C(=O)c1nocc1F | 78.4 |